Reaction energies (computed, gas phase, 298.15 K, ±1.8 kJ/mol)

| reaction | type | reaction enthalpy (kJ/mol) |
| --- | --- | --- |
| BrCCCBr + chlorine, ClCl -> ClC(Br)CCBr + hydrogen chloride, Cl | chlorination of a saturated carbon | -110 |
| BrCCCBr -> C=CCBr + hydrogen bromide, Br | loss of hydrogen bromide | 75 |